A relaxed molecule: calculated positions (Å); atoms in the order of the SMILES, hydrogens last

atom x y z
C1 1.091 3.094 -2.480
C2 -0.084 2.582 -3.018
C3 -1.012 1.951 -2.196
C4 -0.776 1.827 -0.827
C5 -1.761 1.094 0.053
C6 -1.435 -0.374 0.075
N7 -2.117 -1.164 -0.758
C8 -1.761 -2.452 -0.755
C9 -0.755 -2.949 0.052
C10 -0.108 -2.044 0.892
C11 0.973 -2.466 1.798
C12 1.094 -1.786 3.142
C13 2.099 -1.498 2.080
N14 -0.456 -0.753 0.901
C15 0.405 2.341 -0.295
C16 1.333 2.972 -1.116
H17 1.812 3.586 -3.118
H18 -0.281 2.674 -4.077
H19 -1.924 1.546 -2.615
H20 -2.772 1.220 -0.329
H21 -1.707 1.480 1.069
H22 -2.309 -3.101 -1.426
H23 -0.484 -3.994 0.037
H24 1.226 -3.515 1.752
H25 0.360 -1.022 3.345
H26 1.389 -2.402 3.978
H27 2.027 -0.543 1.579
H28 3.089 -1.914 2.180
H29 0.596 2.239 0.765
H30 2.245 3.369 -0.690

Bonds of each atom but hydrogen, with their lengths:
C1: C2 1.390, C16 1.391, H17 1.081
C2: C1 1.390, C3 1.391, H18 1.081
C3: C2 1.391, C4 1.395, H19 1.082
C4: C3 1.395, C5 1.511, C15 1.394
C5: C4 1.511, C6 1.504, H20 1.088, H21 1.088
C6: C5 1.504, N7 1.335, N14 1.336
N7: C6 1.335, C8 1.336
C8: N7 1.336, C9 1.382, H22 1.082
C9: C8 1.382, C10 1.394, H23 1.080
C10: C9 1.394, C11 1.472, N14 1.337
C11: C10 1.472, C12 1.511, C13 1.511, H24 1.080
C12: C11 1.511, C13 1.490, H25 1.079, H26 1.080
C13: C11 1.511, C12 1.490, H27 1.081, H28 1.078
N14: C6 1.336, C10 1.337
C15: C4 1.394, C16 1.390, H29 1.082
C16: C1 1.391, C15 1.390, H30 1.082

Aromatic bonds: C1:C2, C1:C16, C2:C3, C3:C4, C4:C15, C6:N7, C6:N14, N7:C8, C8:C9, C9:C10, C10:N14, C15:C16

SMILES: c1ccc(Cc2nccc(C3CC3)n2)cc1